**Reaction enthalpies from bond strengths (calculated, isolated molecules, 298.15 K, bond dissociation enthalpies in kJ/mol, machine-learned potential, ±2 kJ/mol)**

Clc1ccc(C2=CC2)cc1 + [H][H] (hydrogen) -> C1=CC1 + Clc1ccccc1 (chlorobenzene): ΔH 0 kJ/mol
  broken: C-C in Clc1ccc(C2=CC2)cc1 496, H-H in [H][H] (hydrogen) 435
  formed: C-H in C1=CC1 456, C-H in Clc1ccccc1 (chlorobenzene) 475